Geometry, calculated (isolated molecules, Å, at the energy minimum)

O=Cc1c(O)nnn1CCC[C@H]1CCC[C@H](O)CC[C@@H]1C=O, C15H23N3O4:

45
C15H23N3O4
O 4.417 -4.468 2.186
H -5.088 2.406 0.616
H -1.844 -0.105 -2.072
C -1.853 0.978 -2.165
H -2.532 -1.204 1.326
C -0.638 1.541 -1.383
C -0.130 0.694 -0.209
C 0.428 1.677 -2.449
H -4.022 0.576 1.407
O -4.806 2.353 -0.299
H -0.560 -0.186 1.659
H 0.215 2.454 -3.208
N 3.604 -1.492 0.620
H -1.705 1.173 -3.232
H -0.875 2.560 -1.051
C 1.791 -3.183 1.077
H 2.172 -0.846 -0.723
C 4.307 -3.271 1.600
C -3.553 1.670 -0.340
C 2.072 0.375 1.069
N 4.903 -1.366 0.803
C -2.363 -0.463 0.544
H 1.644 1.965 -0.292
H 0.748 2.058 1.206
C 3.150 -2.686 1.108
H -2.162 -1.042 -0.355
O 0.835 -2.575 0.631
H 1.533 -0.327 1.706
H -4.431 -0.257 -0.080
O 1.408 0.979 -2.557
C 2.839 -0.410 0.013
N 5.350 -2.457 1.406
H 0.178 -0.263 -0.638
H 3.566 0.215 -0.500
C -3.216 1.567 -1.812
H -3.281 2.579 -2.218
H -4.000 0.985 -2.303
H -1.432 1.298 1.406
C -3.657 0.346 0.401
C 1.099 1.366 0.437
H -2.798 2.294 0.149
H 1.678 -4.190 1.505
H 5.348 -4.593 2.398
H 2.790 0.901 1.700
C -1.127 0.370 0.912

Rotational constants (GHz): 0.612, 0.127, 0.114

O=Cc1c(O)nnn1CCC[C@H]1CCC[C@@H](O)CC[C@H]1C=O, C15H23N3O4:

45
C15H23N3O4
H -0.732 2.232 -1.800
H -0.594 3.022 0.599
C 2.402 0.295 -0.106
C -2.629 -0.028 1.548
O 0.391 0.092 4.519
H -0.241 0.642 -1.292
C 1.240 0.075 0.852
H 0.873 2.716 -0.288
H -2.734 2.042 -0.227
C 0.566 1.361 1.323
H 0.979 -0.488 -4.374
O 2.528 0.306 -3.346
C 2.942 -1.019 -0.655
C -1.337 -0.159 2.348
O -1.712 -1.097 -0.471
H -0.760 -1.010 1.987
C 0.371 1.010 3.738
N 1.336 -2.806 -0.716
O -0.598 -2.685 -3.547
C -0.758 1.541 -0.955
H -3.161 0.883 1.838
H -3.271 -0.855 1.863
H -1.622 -0.424 3.367
H 1.594 -0.488 1.722
H -2.687 1.119 -1.712
H 3.293 -1.671 0.143
H 2.108 0.923 -0.947
C -2.585 -0.080 0.018
H -1.161 -3.418 -3.279
H 3.225 0.808 0.397
C 0.293 -2.494 -2.569
C -0.443 1.071 2.460
H 0.493 -0.554 0.368
H -3.609 -0.318 -0.290
H -1.068 1.968 2.574
C 1.276 -1.520 -2.520
H 3.742 -0.843 -1.370
C 0.017 2.219 0.173
H 1.000 1.904 3.916
N 1.897 -1.780 -1.330
C -2.230 1.207 -0.724
H -1.945 -1.936 -0.066
C 1.620 -0.493 -3.480
H 1.343 1.988 1.781
N 0.350 -3.260 -1.473

Rotational constants (GHz): 0.410, 0.214, 0.194

O=Cc1c(OC(F)(F)F)nnc(O[C@H]2CCCN2)c1NO, C10H11F3N4O4:

32
C10H11F3N4O4
H -2.155 0.990 -1.939
H -1.146 -1.245 -1.879
C -2.786 0.096 -1.942
C 2.246 0.785 0.876
C -3.920 0.232 -0.907
C -2.101 -1.113 -0.088
H -3.155 -0.054 -2.954
O 2.781 2.759 2.038
C 0.851 0.928 1.008
H -3.598 -0.266 1.229
H -4.009 1.260 -0.564
C 3.159 1.766 1.421
N 1.937 -1.273 -0.367
H -4.137 -1.618 0.237
H -4.877 -0.056 -1.333
F 4.316 -2.679 -0.013
C 0.074 -0.132 0.407
O -1.022 2.245 1.765
H 0.946 2.662 2.038
N 0.324 1.953 1.660
H -1.736 -2.046 0.327
H -1.466 1.463 1.388
O 4.046 -0.461 0.056
N -2.063 -1.091 -1.489
C 2.679 -0.357 0.168
F 4.268 -1.583 -1.865
C 4.606 -1.526 -0.588
F 5.915 -1.341 -0.513
N 0.586 -1.136 -0.230
C -3.525 -0.719 0.244
O -1.265 -0.039 0.552
H 4.227 1.591 1.258

Rotational constants (GHz): 0.505, 0.181, 0.142

O=Cc1c(OCC(=O)O)nnc(O)c1Cl, C7H5ClN2O5:

20
C7H5ClN2O5
N -0.941 0.558 -0.473
O 1.319 0.290 -0.718
C 1.061 0.187 -2.104
C 0.459 -1.158 -2.443
C 0.231 0.380 0.077
O 2.239 0.291 3.073
C -1.883 0.622 1.623
H 2.515 -0.438 1.216
N -2.017 0.679 0.322
H 2.028 0.273 -2.593
C 0.471 0.294 1.472
C 1.856 0.026 1.960
C -0.638 0.426 2.272
H -0.236 -2.078 -3.912
O -2.984 0.750 2.375
H 0.402 0.976 -2.455
H -3.718 0.867 1.759
O 0.322 -2.071 -1.680
Cl -0.609 0.323 3.971
O 0.124 -1.198 -3.743

Rotational constants (GHz): 0.969, 0.344, 0.276